## Isomers, calculated (gas phase, 298.15 K)

### C10H11ClN2O2 (±3 kJ/mol)

isomer: ΔH relative to the lowest isomer listed (kJ/mol)
NC(=O)CC(=O)NCc1ccc(Cl)cc1: 0
CC(=O)N/C(Cc1ccc(Cl)cc1)=N\O: 182
Nc1ccc(/C=N/OC(=O)CCCl)cc1: 218
CN(/C=C/c1ccc(Cl)cc1)C[N+](=O)[O-]: 428
CN(/C=C/Cl)Cc1ccc([N+](=O)[O-])cc1: 458

### C8H17NO3S (±1 kJ/mol)

CO[C@H]1CC[C@@H](N)C[C@@H]1S(C)(=O)=O: 0
CO[C@H]1CC[C@H](N)C[C@@H]1S(C)(=O)=O: 1
CO[C@H]1CC[C@@H](N)C[C@H]1S(C)(=O)=O: 2
CO[C@H]1CC[C@H](N)C[C@H]1S(C)(=O)=O: 11

### C12H18FN3O2SSi (±1.3 kJ/mol)

CC[C@]1(C#Cc2nnsn2)OCC[C@H]([Si](C)(C)CF)O1: 0
CC[C@]1(C#Cc2nnsn2)OCC[C@@H]([Si](C)(C)CF)O1: 21

### C4H9BO4 (±1.7 kJ/mol)

CCOC(=O)CB(O)O: 0
COCC(=O)CB(O)O: 107

### C11H18N4O3 (±1.2 kJ/mol)

CC1(C)[C@H](CO)CN(/C=N/O)[C@H]1Cc1conn1: 0
CC1(C)[C@H](CO)CN(/C=N\O)[C@H]1Cc1conn1: 2
CC1(C)[C@H](CO)CN(/C=N/O)[C@@H]1Cc1conn1: 3
CC1(C)[C@H](CO)CN(/C=N\O)[C@@H]1Cc1conn1: 6

### C12H20S (±2 kJ/mol)

C1C[C@H]2CC[C@@H]3CCSC[C@H]3[C@@H]2C1: 0
C1CS[C@H]2[C@H](C1)CC[C@@H]1CCC[C@@H]12: 2
C1CC[C@]23CCC[C@H]2SCC[C@H]3C1: 6
C1CC[C@]23CCC[C@H]2CCS[C@H]3C1: 6
C#C[C@H]1C[C@H](SC)C[C@@H]1C(C)(C)C: 203

### C11H9BrO (±1 kJ/mol)

C=C/C=C(\Br)C(=O)c1ccccc1: 0
C=C/C=C(/Br)C(=O)c1ccccc1: 7

### C5H7ClN2 (±0.8 kJ/mol)

CN(/C=C/C#N)CCl: 0
CN(/C=C\C#N)CCl: 6